Fish of single atoms of C, C15, calculated

Start (Å):
C 4.42 0.03 0.10
C 3.07 0.74 0.02
C 1.50 1.44 -0.07
C 0.31 2.10 0.09
C -0.97 1.24 -0.08
C -2.08 0.40 0.06
C -3.41 -0.76 -0.10
C -4.43 -1.57 -0.08
C -4.46 -0.13 -0.01
C -4.42 1.41 0.05
C -3.31 0.72 -0.14
C -0.93 -1.40 0.02
C 0.15 -2.11 -0.06
C 1.62 -1.40 0.16
C 3.02 -0.69 -0.03

Relaxed: C15
Energy released: 20.1 eV, ±2%

Relaxed positions (Å):
C 2.22 3.38 0.54
C 0.94 3.56 0.32
C -0.31 3.45 0.09
C -0.94 2.27 -0.03
C -1.34 1.09 -0.12
C -0.87 -0.25 -0.05
C -5.06 -5.12 -0.82
C -4.22 -4.15 -0.67
C -3.39 -3.18 -0.51
C -2.56 -2.22 -0.36
C -1.74 -1.27 -0.21
C 0.51 -0.53 0.19
C 1.60 0.04 0.39
C 2.66 0.84 0.59
C 2.58 2.11 0.59

Star of single atoms of F and Li, Li10F10

Start (Å):
Li (-0.51, 4.70, -0.01); F (-1.17, 2.91, 0.02); Li (-1.78, 1.15, 0.11); F (-2.29, -0.59, 0.03); Li (-3.00, -2.40, -0.08); F (-3.46, -4.17, 0.03); Li (-1.61, -3.66, 0.03); F (-0.18, -2.47, 0.04); Li (1.39, -1.53, 0.00); F (2.90, -0.41, 0.11); Li (4.37, 0.70, -0.05); F (5.82, 1.77, -0.02); Li (2.65, 1.98, -0.06); F (0.95, 2.07, 0.06); Li (-2.81, 2.07, -0.02); F (-4.62, 2.00, 0.03); Li (-4.34, 0.77, 0.08); F (1.71, -3.69, 0.02); Li (3.32, -4.73, 0.06); F (2.81, -2.41, -0.03)

Relaxed: Li10F10
Energy released: 2304 kJ/mol, ±2%

Relaxed positions (Å):
Li -0.67 3.08 -0.88
F -2.08 4.00 -0.86
Li -0.21 -0.07 -0.03
F -2.06 -0.38 0.13
Li -1.78 -1.99 -0.61
F -1.80 -3.70 -0.75
Li -0.08 -3.66 -0.83
F 0.04 -1.75 -0.87
Li 1.56 -1.96 0.13
F 1.37 -0.35 0.97
Li 3.28 -0.35 1.10
F 3.45 1.34 0.88
Li 1.76 1.42 0.59
F 0.23 1.74 -0.31
Li -3.55 3.56 -0.15
F -4.14 2.13 0.55
Li -3.36 0.64 0.59
F 1.56 -3.87 -0.13
Li 3.21 -3.72 0.27
F 3.44 -2.05 0.55